## Geometry of CO[C@@H]1NC[C@H](S[C@@H](B(O)OC(C)(C)C)c2ccccn2)CO1, C15H25BN2O4S, computed (isolated molecules, Å, at the energy minimum)

Rotational constants (GHz): 0.415, 0.123, 0.110

48
CO[C@@H]1NC[C@H](S[C@@H](B(O)OC(C)(C)C)c2ccccn2)CO1 C15H25BN2O4S
S -0.642 -0.905 1.219
H -6.859 -0.635 0.773
H -6.805 -1.014 -0.963
O 2.253 1.836 1.000
H 5.594 1.754 1.383
H -4.060 -3.847 -0.251
H 3.316 1.318 3.475
H 4.510 0.359 1.468
H -5.765 0.264 -0.305
O -3.728 -0.872 -1.374
H 2.596 2.935 3.378
H 3.714 3.651 -0.100
C 3.438 2.317 3.065
H -0.102 0.873 -4.061
H 1.435 -0.978 -4.669
H -3.031 -2.400 1.421
H -2.292 0.467 -0.923
C 1.249 -0.741 -3.632
H -3.295 -0.017 0.471
H -1.874 -3.493 0.638
H 4.641 4.104 1.341
C 4.628 1.362 1.064
H 4.352 2.752 3.467
H 2.019 -1.645 -0.469
N -3.519 -3.050 -0.560
C 0.694 -0.049 -1.047
H 2.884 4.322 1.309
B 1.671 0.637 1.201
H 2.531 -2.271 -2.822
H -1.230 -1.754 -0.947
H 1.644 -1.093 2.063
C -1.791 -1.456 -0.061
C 0.339 0.367 0.357
C 3.702 3.679 0.989
H -5.053 -2.308 -1.740
C -4.418 -1.992 -0.909
H 4.621 1.310 -0.025
C 1.574 -1.107 -1.295
C -2.554 -2.661 0.469
C -2.785 -0.368 -0.431
H -0.238 1.286 0.282
N 0.109 0.641 -2.031
O -5.225 -1.677 0.205
C 1.855 -1.456 -2.605
C 0.391 0.294 -3.292
O 2.206 -0.311 2.024
C 3.516 2.279 1.546
C -6.212 -0.707 -0.096